**Bond dissociation enthalpy by substituent (computed, gas phase, 298.15 K, ±2 kJ/mol)**

| substituent | molecule | product | bond dissociation enthalpy (kJ/mol) |
| --- | --- | --- | --- |
| ethynyl | C#CCPC=C | C#C[CH]PC=C + [H] | 364.6 |
| phenyl | C=CPCc1ccccc1 | C=CP[CH]c1ccccc1 + [H] | 366.2 |
| mercapto | C=CPCS | C=CP[CH]S + [H] | 375.6 |
| carbamoyl | C=CPCC(N)=O | C=CP[CH]C(N)=O + [H] | 391.2 |
| trimethylsilyl | C=CPC[Si](C)(C)C | C=CP[CH][Si](C)(C)C + [H] | 394.2 |
| 2-hydroxyethyl | C=CPCCCO | C=CP[CH]CCO + [H] | 401.3 |
| trifluoromethoxy | C=CPCOC(F)(F)F | C=CP[CH]OC(F)(F)F + [H] | 403.3 |
| H | C=CPC | [CH2]PC=C + [H] | 409.2 |

| substituent | molecule | product | bond dissociation enthalpy (kJ/mol) |
| --- | --- | --- | --- |
| dimethylamino | CN(C)CNc1cccc(S)c1 | CN(C)CNc1cc[c]c(S)c1 + [H] | 476.1 |
| aminomethyl | NCCNc1cccc(S)c1 | NCCNc1cc[c]c(S)c1 + [H] | 476.6 |
| cyclopropyl | Sc1cccc(NCC2CC2)c1 | Sc1[c]ccc(NCC2CC2)c1 + [H] | 476.7 |
| tert-butyl | CC(C)(C)CNc1cccc(S)c1 | CC(C)(C)CNc1cc[c]c(S)c1 + [H] | 476.8 |
| methoxy | COCNc1cccc(S)c1 | COCNc1cc[c]c(S)c1 + [H] | 476.9 |
| methoxycarbonyl | COC(=O)CNc1cccc(S)c1 | COC(=O)CNc1cc[c]c(S)c1 + [H] | 477.0 |
| acetyl | CC(=O)CNc1cccc(S)c1 | CC(=O)CNc1cc[c]c(S)c1 + [H] | 477.0 |
| nitro | O=[N+]([O-])CNc1cccc(S)c1 | O=[N+]([O-])CNc1cc[c]c(S)c1 + [H] | 477.0 |
| formyl | O=CCNc1cccc(S)c1 | O=CCNc1cc[c]c(S)c1 + [H] | 477.1 |
| hydroxy | OCNc1cccc(S)c1 | OCNc1cc[c]c(S)c1 + [H] | 477.1 |
| trifluoromethyl | FC(F)(F)CNc1cccc(S)c1 | FC(F)(F)CNc1cc[c]c(S)c1 + [H] | 477.3 |
| carbamoyl | NC(=O)CNc1cccc(S)c1 | NC(=O)CNc1cc[c]c(S)c1 + [H] | 477.5 |

| substituent | molecule | product | bond dissociation enthalpy (kJ/mol) |
| --- | --- | --- | --- |
| isopropenyl | C=C(C)C(CC=O)(OC)OC | C=C(C)C([CH]C=O)(OC)OC + [H] | 389.3 |
| allyl | C=CCC(CC=O)(OC)OC | C=CCC([CH]C=O)(OC)OC + [H] | 390.5 |
| H | COC(CC=O)OC | COC([CH]C=O)OC + [H] | 391.9 |
| methylsulfinyl | COC(CC=O)(OC)S(C)=O | COC([CH]C=O)(OC)S(C)=O + [H] | 392.5 |
| oxiranyl | COC(CC=O)(OC)C1CO1 | COC([CH]C=O)(OC)C1CO1 + [H] | 393.0 |
| amino | COC(N)(CC=O)OC | COC(N)([CH]C=O)OC + [H] | 401.6 |